## Calculated reaction enthalpies from bond strengths (gas phase, 298.15 K, bond dissociation enthalpies in kJ/mol, machine-learned potential, ±3 kJ/mol)

CC(C)(C)c1c[nH]c2cc(S)ccc12 + ammonia (N) → Nc1c[nH]c2cc(S)ccc12 + isobutane (CC(C)C)
Broken: C-C in CC(C)(C)c1c[nH]c2cc(S)ccc12 446.6, N-H in ammonia (N) 448.6
Formed: C-N in Nc1c[nH]c2cc(S)ccc12 446.2, C-H in isobutane (CC(C)C) 404.9
ΔH = 895.2 - 851.1 = 44.1 kJ/mol